# Electron affinities of radicals (calculated, gas phase, 298.15 K, machine-learned potential, ±0.5 kcal/mol)

radical: anion; electron affinity (kcal/mol)
NC(=O)[C]1CCCSC1: NC(=O)[C-]1CCCSC1; 37.2
C=C(C([NH])=O)C1CC1: C=C(C([NH-])=O)C1CC1; 67.5
[NH]C(=O)C1CCCSC1: [NH-]C(=O)C1CCCSC1; 70.4